Geometry of C=CO[C@@H](/C=C\c1ccc(Cl)cc1)OC(F)(F)F, C12H10ClF3O2, computed (isolated molecules, Å, at the energy minimum)

28
C12H10ClF3O2
H -1.4538 2.8557 3.4274
C 2.1431 -1.4607 -1.6688
H 1.3101 -2.6169 -0.0851
C -0.9704 0.3665 -1.7546
F -1.0489 -2.9182 0.1726
C -0.5840 1.6715 0.3526
F -2.6489 -1.8201 -0.7348
C 2.1671 -2.3494 -0.6803
C -1.5977 -2.5981 -1.0090
Cl 1.1553 2.4267 4.4515
H -1.9008 2.1653 -1.3067
H -2.4057 2.4526 1.1799
H 0.0677 -0.8666 -0.3187
C -1.3676 2.2178 1.3739
O -0.7242 -2.0217 -1.8444
H 3.1019 -2.8462 -0.4764
H 3.0113 -1.2373 -2.2696
C 1.3012 1.6264 1.8782
H 1.4022 1.0311 -0.1718
C -1.1900 1.4223 -0.9641
C -0.1069 -0.7948 -1.3933
C 0.7609 1.3977 0.6183
C -0.8426 2.4456 2.6374
H 2.3409 1.4165 2.0797
C 0.4912 2.1412 2.8802
H -1.4651 0.2904 -2.7134
F -2.0369 -3.7074 -1.5723
O 1.0907 -0.6898 -2.0886

Rotational constants (GHz): 0.608, 0.193, 0.182